## Geometry (computed, gas phase, Å, at the energy minimum)

36
C13H19N3O
O -1.514 3.252 -1.731
H 4.472 0.569 0.898
C -1.214 -0.692 -1.108
H -3.246 -0.463 -1.770
C -2.803 1.111 -0.359
H -1.877 2.384 1.108
C -1.583 1.819 0.215
H -0.840 -1.211 -1.997
H 3.310 -1.538 -0.764
C -0.380 -2.001 0.840
H -0.844 0.396 1.438
N 4.421 0.010 0.055
N -0.508 0.924 0.643
H -3.522 1.846 -0.719
H -2.131 0.754 -2.370
C -0.747 -1.403 3.419
H 1.649 0.086 -1.849
C 1.342 0.525 -0.898
H -0.168 -3.070 0.783
C -0.053 0.018 -0.424
C -0.596 -1.670 2.253
H -0.046 3.299 -0.352
H 1.489 1.601 -0.909
H -3.269 0.541 0.445
H 1.888 0.309 1.213
H 0.927 -1.782 -0.763
H 4.272 0.658 -0.708
H -2.004 -2.487 -0.377
C 1.942 -0.291 0.306
C 0.691 -1.183 0.123
H 3.496 -1.604 0.977
N -1.568 -1.655 -0.011
C 3.305 -0.926 0.142
C -2.403 0.171 -1.488
C -1.001 2.870 -0.707
H -0.888 -1.169 4.445

Structure: C#C[C@H]1N[C@H]2CC[C@H](C=O)N[C@]23C[C@H](CN)[C@@H]13

36
C13H19N3O
C -2.526 0.433 0.781
C 0.804 -0.934 -0.387
N 0.243 0.915 1.229
H -0.307 -2.745 -0.830
H 1.809 -0.894 0.032
H -0.932 3.315 3.341
H 2.811 0.050 -2.034
C -1.460 -0.408 0.094
H 2.712 0.088 -4.489
H -0.943 -1.517 1.707
H 2.397 -1.502 -2.759
H -3.379 -0.201 1.021
C 2.053 -0.474 -2.632
C 1.415 -3.814 1.642
O 0.977 2.715 3.131
H -0.001 -1.020 -2.434
C -0.077 0.266 -0.016
C -0.185 2.698 2.809
C 0.214 0.909 -1.398
C 0.774 -3.094 0.918
C -2.014 1.162 2.021
H -2.769 1.865 2.377
N 1.852 0.106 -3.958
C 0.751 -0.471 -1.866
H 1.021 1.643 -1.329
H 1.587 1.079 -3.872
H -0.624 1.344 -1.943
H -1.798 0.461 2.830
H -2.873 1.184 0.066
C -0.726 1.891 1.660
H 1.183 1.288 1.254
H -1.804 -0.634 -0.920
C 0.014 -2.194 0.058
H 1.974 -4.452 2.279
H -0.970 2.639 0.880
N -1.202 -1.697 0.741

Structure: C#C[C@H]1N[C@H]2CC[C@@H](C=O)N[C@]23C[C@@H](CN)[C@H]13

40
C13H23N2OP
C 0.029 -0.566 -1.265
H -1.390 1.835 3.186
H -1.413 -2.956 -3.809
N 0.519 -0.573 0.118
C -0.763 0.703 -1.599
H -0.945 -0.512 3.175
C 1.743 0.223 0.262
H 0.963 -3.288 -0.578
C -0.471 2.021 2.600
C -0.094 -0.285 2.522
H 3.079 -1.467 0.354
H -0.229 -1.639 -3.898
C 0.529 -3.286 -1.576
H 3.858 0.054 -0.106
H -1.202 -1.255 1.012
C -0.568 -0.365 1.078
H -2.660 0.072 -0.798
H -2.377 0.706 1.447
H -1.111 0.673 -2.632
C -1.140 -1.983 -3.402
H 1.292 -2.978 -2.294
C 0.558 4.358 3.367
C 0.114 3.292 3.026
H 0.905 -0.609 -1.918
H 1.876 0.473 1.308
H -2.461 1.817 -0.842
O 0.438 0.986 2.884
H -0.095 1.561 -1.512
C 2.959 -0.551 -0.223
H 1.667 1.181 -0.266
H 0.200 -4.297 -1.816
C -1.488 0.836 0.806
P -0.911 -2.149 -1.585
H 0.964 5.290 3.671
H -1.951 -1.292 -3.625
H 2.882 -0.826 -1.275
N -0.761 2.048 1.176
C -1.937 0.878 -0.646
H 0.697 -1.008 2.712
H -1.302 2.877 0.959

Structure: C#C[C@H]1N[C@H]2CC[C@H](P(C)C)N(CC)[C@H]2CO1

40
C13H23N2OP
C 1.140 -2.138 -2.124
H -1.243 0.258 -3.119
H -0.276 -1.075 3.037
H 2.701 -2.614 3.281
N 0.069 -0.520 -0.476
H -0.257 -2.579 -0.562
C 1.215 -0.524 0.446
H 0.903 -3.036 -2.694
H -1.129 -1.965 1.762
C -3.510 2.135 -0.586
H -1.512 1.382 0.515
H 2.017 -2.357 -1.517
C -1.324 0.662 -2.114
H 2.025 0.738 1.992
H -0.340 -2.845 3.075
H 1.154 2.878 1.038
H 2.172 -0.515 -0.109
C 1.220 1.972 0.437
H -2.044 0.060 -1.549
H 0.864 0.634 -2.081
C -4.605 1.767 -0.244
H 3.475 -1.476 2.186
H -2.148 3.625 -1.190
C 0.030 0.652 -1.364
H 1.395 -1.352 -2.833
H -5.573 1.453 0.055
C 1.176 0.730 1.309
O -1.817 1.981 -2.267
C -2.162 2.550 -1.004
H 0.268 0.732 1.915
H 2.247 -0.904 3.336
C -0.263 -1.975 2.423
H -0.943 -1.672 -1.879
N -1.206 2.225 0.040
H 0.267 2.769 -1.295
C 2.534 -1.723 2.677
H 2.173 1.995 -0.100
C -0.056 -1.762 -1.254
P 1.264 -2.131 1.414
C 0.097 1.966 -0.578

Structure: C#C[C@H]1N[C@H]2CC[C@@H](P(C)C)N(CC)[C@H]2CO1

40
C13H23N2OP
H 1.316 2.438 -0.054
C -0.430 -0.678 1.663
C 0.637 0.093 0.877
C 0.042 0.391 4.370
H -1.602 -1.900 -3.234
H -1.258 1.837 5.535
C -0.695 -0.031 -1.144
N 0.150 -1.404 2.790
H -0.529 -2.387 0.376
H 1.400 0.631 -3.475
H -0.706 3.193 -1.302
H 0.764 -2.133 2.443
C 1.396 0.977 1.867
H -0.178 2.255 -2.701
C -1.781 -0.800 -0.394
H 1.727 1.326 -1.347
O 1.926 0.192 2.927
C 0.160 2.753 -1.796
C 0.724 -0.204 -3.644
H -2.479 -0.062 0.011
H 0.831 3.556 -2.097
H 1.357 -0.636 0.471
H -1.189 0.601 -1.885
C -0.647 1.163 4.988
H 1.478 -1.138 4.347
H 2.265 1.448 1.417
H -2.342 -1.434 -1.078
H -1.052 -3.093 -2.037
N -0.007 0.857 -0.195
P 0.476 -1.180 -2.102
H 0.729 1.755 2.258
H -0.218 0.175 -4.047
H 1.181 -0.858 -4.387
C -0.727 -2.386 -2.797
H -0.217 -2.947 -3.580
C 0.884 1.821 -0.838
C -1.203 -1.610 0.757
C 0.927 -0.532 3.632
H -1.988 -2.109 1.325
H -1.123 0.060 2.079

Structure: C#C[C@H]1N[C@@H]2CC[C@H](P(C)C)N(CC)[C@H]2CO1

21
C8H11NS
N 0.638 0.837 0.628
C -0.660 0.211 0.792
H -0.375 -1.813 -2.027
H 1.611 -0.755 1.483
H -0.799 -0.038 1.845
H 0.666 1.409 -0.207
H -0.202 -0.068 -1.889
C 1.700 -0.133 0.592
C -0.118 -1.008 -1.340
H 5.057 1.475 0.527
H -0.997 -1.979 0.356
C 3.012 0.500 0.575
H -2.772 -0.351 -1.374
C 4.100 1.016 0.547
C -1.862 0.975 0.214
H -3.161 -0.803 0.293
S 1.617 -1.290 -0.880
C -2.403 -0.361 -0.350
C -1.012 -1.001 -0.122
H -2.488 1.520 0.915
H -1.551 1.656 -0.578

Structure: C#C[C@H]1N[C@H]2CC[C@H]2CS1